Tautomeric equilibria, calculated (isolated molecules, 298.15 K, machine-learned potential, ±1.7 kJ/mol)

tautomer A: tautomer B, ΔH (A to B) (kJ/mol), ΔG (A to B) (kJ/mol)
C=C(O)SCOC(C)=O: CC(=O)OCSC(C)=O, -71, -78
C=C(O)OCSC(C)=O: CC(=O)OCSC(C)=O, -110, -113
C=C(O)OCSC(=C)O: CC(=O)OCSC(C)=O, -193, -200